Conformers (calculated, gas phase, atoms numbered as in the SMILES, hydrogens last, machine-learned potential, ±0.4 kJ/mol)

**N[C@H]1C[C@H](Cl)CN1C(=O)Oc1nccc([N+](=O)[O-])n1**

conformer: shape | energy above the lowest (kJ/mol)
- 1: H20-N1-C2-C3 -61°; C6-N7-C8-O9 -171°; N7-C8-O10-C11 169°; C8-O10-C11-N12 114°; C14-C15-N16-O17 -5° | 0.00
- 2: H20-N1-C2-C3 -180°; C6-N7-C8-O9 -171°; N7-C8-O10-C11 164°; C8-O10-C11-N12 122°; C14-C15-N16-O17 -3° | 0.07
- 3: H20-N1-C2-C3 -178°; C6-N7-C8-O9 178°; N7-C8-O10-C11 175°; C8-O10-C11-N12 99°; C14-C15-N16-O17 -3° | 5.47
- 4: H20-N1-C2-C3 -60°; C6-N7-C8-O9 -179°; N7-C8-O10-C11 -177°; C8-O10-C11-N12 -99°; C14-C15-N16-O17 4° | 6.15
- 5: H20-N1-C2-C3 -176°; C6-N7-C8-O9 174°; N7-C8-O10-C11 -175°; C8-O10-C11-N12 -103°; C14-C15-N16-O17 6° | 7.66

**N[C@H]1C[C@](F)(N(O)CCO)C[C@H]1CS[C@@H]1CCC[C@@H]1F**

- 1: H21-N1-C2-C3 57°; C3-C4-N6-O7 -178°; C4-N6-O7-H26 -56°; C4-N6-C8-C9 -166°; N6-C8-C9-O10 59° | 0.00
- 2: H21-N1-C2-C3 -171°; C3-C4-N6-O7 54°; C4-N6-O7-H26 88°; C4-N6-C8-C9 -162°; N6-C8-C9-O10 60° | 5.34
- 3: H21-N1-C2-C3 -57°; C3-C4-N6-O7 -177°; C4-N6-O7-H26 119°; C4-N6-C8-C9 -169°; N6-C8-C9-O10 177° | 10.33
- 4: H21-N1-C2-C3 172°; C3-C4-N6-O7 -176°; C4-N6-O7-H26 115°; C4-N6-C8-C9 -162°; N6-C8-C9-O10 59° | 11.01
- 5: H21-N1-C2-C3 -33°; C3-C4-N6-O7 -179°; C4-N6-O7-H26 119°; C4-N6-C8-C9 -169°; N6-C8-C9-O10 176° | 13.20

**N[C@H]1C[C@@](F)(N(O)CCO)C[C@H]1CS[C@H]1CCC[C@@H]1F**

- 1: H21-N1-C2-C3 71°; C3-C4-N6-O7 172°; C4-N6-O7-H26 -116°; C4-N6-C8-C9 161°; N6-C8-C9-O10 -60° | 0.00
- 2: H21-N1-C2-C3 -32°; C3-C4-N6-O7 -54°; C4-N6-O7-H26 -60°; C4-N6-C8-C9 -155°; N6-C8-C9-O10 63° | 7.49
- 3: H21-N1-C2-C3 -46°; C3-C4-N6-O7 -58°; C4-N6-O7-H26 -58°; C4-N6-C8-C9 -172°; N6-C8-C9-O10 -74°; hydrogen bond O10-H···O7 2.07 Å | 9.60
- 4: H21-N1-C2-C3 88°; C3-C4-N6-O7 171°; C4-N6-O7-H26 -116°; C4-N6-C8-C9 164°; N6-C8-C9-O10 179° | 11.87
- 5: H21-N1-C2-C3 69°; C3-C4-N6-O7 177°; C4-N6-O7-H26 -115°; C4-N6-C8-C9 166°; N6-C8-C9-O10 179° | 12.64

**N[C@H]1C[C@H](F)[C@H]2[C@H]1NC[C@@H]2/N=C/c1cccnn1**

- 1: H19-N1-C2-C3 83°; C9-C10-N11-C12 124°; N11-C12-C13-C14 -2° | 0.00
- 2: H19-N1-C2-C3 171°; C9-C10-N11-C12 120°; N11-C12-C13-C14 -1° | 1.87
- 3: H19-N1-C2-C3 -49°; C9-C10-N11-C12 124°; N11-C12-C13-C14 2° | 4.85

**N[C@H]1C[C@H](F)[C@H]2[C@@H]1NC[C@@H]2/N=C/c1cccnn1**

- 1: H19-N1-C2-C3 -178°; C9-C10-N11-C12 127°; N11-C12-C13-C14 -3° | 0.00
- 2: H19-N1-C2-C3 -180°; C9-C10-N11-C12 119°; N11-C12-C13-C14 1° | 5.38
- 3: H19-N1-C2-C3 63°; C9-C10-N11-C12 119°; N11-C12-C13-C14 2° | 5.41
- 4: H19-N1-C2-C3 65°; C9-C10-N11-C12 118°; N11-C12-C13-C14 -1° | 5.61

**N[C@H]1C[C@H](F)[C@@H]2[C@H]1NC[C@H]2/N=C/c1cccnn1**

- 1: H19-N1-C2-C3 65°; C9-C10-N11-C12 -129°; N11-C12-C13-C14 0° | 0.00
- 2: H19-N1-C2-C3 -72°; C9-C10-N11-C12 -125°; N11-C12-C13-C14 2° | 2.53
- 3: H19-N1-C2-C3 -80°; C9-C10-N11-C12 -127°; N11-C12-C13-C14 1° | 4.28
- 4: H19-N1-C2-C3 180°; C9-C10-N11-C12 -126°; N11-C12-C13-C14 -1° | 6.38
- 5: H19-N1-C2-C3 -63°; C9-C10-N11-C12 -128°; N11-C12-C13-C14 -2° | 14.58